Computed conformers (isolated molecules, atoms numbered as in the SMILES, hydrogens last, ±0.004 eV)

CCO[C@@](C=O)(CN)S[C@@H]1C[C@H](Oc2ccccc2O)N1CCO:

conformer  shape                                                                                                                                                      energy above the lowest (eV)
1          C1-C2-O3-C4 -170°; C2-O3-C4-C5 68°; O3-C4-C5-O6 1°; O3-C4-C7-N8 65°; C4-C7-N8-H33 -50°; hydrogen bond O20-H···N21 1.79 Å                                   0.000
2          C1-C2-O3-C4 -63°; C2-O3-C4-C5 82°; O3-C4-C5-O6 13°; O3-C4-C7-N8 71°; C4-C7-N8-H33 -29°; hydrogen bond O20-H···N21 1.78 Å; hydrogen bond O24-H···N8 1.92 Å  0.132
3          C1-C2-O3-C4 -165°; C2-O3-C4-C5 175°; O3-C4-C5-O6 149°; O3-C4-C7-N8 177°; C4-C7-N8-H33 57°                                                                  0.218
4          C1-C2-O3-C4 66°; C2-O3-C4-C5 -80°; O3-C4-C5-O6 143°; O3-C4-C7-N8 165°; C4-C7-N8-H33 180°                                                                   0.222
5          C1-C2-O3-C4 -57°; C2-O3-C4-C5 -36°; O3-C4-C5-O6 -24°; O3-C4-C7-N8 175°; C4-C7-N8-H33 -73°                                                                  0.279

CCO[C@@](C=O)(CN)S[C@H]1C[C@@H](Oc2ccccc2O)N1CCO:

conformer  shape                                                                                                                                                     energy above the lowest (eV)
1          C1-C2-O3-C4 -169°; C2-O3-C4-C5 -169°; O3-C4-C5-O6 144°; O3-C4-C7-N8 -52°; C4-C7-N8-H33 -75°; hydrogen bond O20-H···N21 1.99 Å                             0.000
2          C1-C2-O3-C4 168°; C2-O3-C4-C5 53°; O3-C4-C5-O6 18°; O3-C4-C7-N8 66°; C4-C7-N8-H33 86°; hydrogen bond O20-H···N21 1.70 Å; hydrogen bond O24-H···N8 1.98 Å  0.034
3          C1-C2-O3-C4 159°; C2-O3-C4-C5 49°; O3-C4-C5-O6 144°; O3-C4-C7-N8 -63°; C4-C7-N8-H33 -66°                                                                  0.040
4          C1-C2-O3-C4 159°; C2-O3-C4-C5 56°; O3-C4-C5-O6 148°; O3-C4-C7-N8 57°; C4-C7-N8-H33 -58°                                                                   0.042
5          C1-C2-O3-C4 112°; C2-O3-C4-C5 -179°; O3-C4-C5-O6 140°; O3-C4-C7-N8 -60°; C4-C7-N8-H33 168°                                                                0.213

CCO[C@@H](CC(=O)c1cn[nH]n1)c1[nH]ncc1/C=N/O:

conformer  shape                                                                                    energy above the lowest (eV)
1          C1-C2-O3-C4 75°; C2-O3-C4-C5 75°; O3-C4-C5-C6 -116°; C4-C5-C6-O7 34°; C5-C6-C8-C9 179°   0.000
2          C1-C2-O3-C4 69°; C2-O3-C4-C5 142°; O3-C4-C5-C6 -178°; C4-C5-C6-O7 97°; C5-C6-C8-C9 164°  0.012
3          C1-C2-O3-C4 175°; C2-O3-C4-C5 82°; O3-C4-C5-C6 -174°; C4-C5-C6-O7 93°; C5-C6-C8-C9 166°  0.014
4          C1-C2-O3-C4 70°; C2-O3-C4-C5 142°; O3-C4-C5-C6 60°; C4-C5-C6-O7 3°; C5-C6-C8-C9 -178°    0.038
5          C1-C2-O3-C4 69°; C2-O3-C4-C5 141°; O3-C4-C5-C6 -69°; C4-C5-C6-O7 109°; C5-C6-C8-C9 178°  0.094

CCO[C@@H](CC(=O)c1cn[nH]n1)c1[nH]ncc1/C=N\O:

conformer  shape                                                                                                                      energy above the lowest (eV)
1          C1-C2-O3-C4 177°; C2-O3-C4-C5 151°; O3-C4-C5-C6 -70°; C4-C5-C6-O7 -18°; C5-C6-C8-C9 178°                                   0.000
2          C1-C2-O3-C4 179°; C2-O3-C4-C5 141°; O3-C4-C5-C6 -71°; C4-C5-C6-O7 -16°; C5-C6-C8-C9 178°                                   0.002
3          C1-C2-O3-C4 -179°; C2-O3-C4-C5 168°; O3-C4-C5-C6 55°; C4-C5-C6-O7 16°; C5-C6-C8-C9 -177°; hydrogen bond N14-H···O7 1.99 Å  0.017
4          C1-C2-O3-C4 -84°; C2-O3-C4-C5 156°; O3-C4-C5-C6 -69°; C4-C5-C6-O7 -39°; C5-C6-C8-C9 177°                                   0.032
5          C1-C2-O3-C4 176°; C2-O3-C4-C5 166°; O3-C4-C5-C6 -70°; C4-C5-C6-O7 -30°; C5-C6-C8-C9 177°                                   0.045

CCO[C@@H](C[C@H](B(O)O)c1cncnn1)c1cocc1NC(C)=O:

conformer  shape                                                                                                                                                    energy above the lowest (eV)
1          C1-C2-O3-C4 177°; C2-O3-C4-C5 158°; O3-C4-C5-C6 -75°; C4-C5-C6-B7 -57°; C5-C6-B7-O8 107°; hydrogen bond O9-H···N15 1.98 Å                                0.000
2          C1-C2-O3-C4 -177°; C2-O3-C4-C5 87°; O3-C4-C5-C6 -172°; C4-C5-C6-B7 -169°; C5-C6-B7-O8 49°; hydrogen bond N21-H···O3 2.09 Å                               0.250
3          C1-C2-O3-C4 70°; C2-O3-C4-C5 135°; O3-C4-C5-C6 -73°; C4-C5-C6-B7 -69°; C5-C6-B7-O8 164°; hydrogen bond N21-H···O9 2.14 Å                                 0.266
4          C1-C2-O3-C4 81°; C2-O3-C4-C5 85°; O3-C4-C5-C6 57°; C4-C5-C6-B7 -59°; C5-C6-B7-O8 130°; hydrogen bond O8-H···O24 2.04 Å; hydrogen bond N21-H···O8 1.97 Å  0.323
5          C1-C2-O3-C4 -180°; C2-O3-C4-C5 169°; O3-C4-C5-C6 -171°; C4-C5-C6-B7 -69°; C5-C6-B7-O8 138°                                                               0.335

CCO[C@@H](C[C@@H]1C[C@H](O)CCN(C(N)=O)C1)c1nonc1N:

conformer  shape                                                                                                                       energy above the lowest (eV)
1          C1-C2-O3-C4 -176°; C2-O3-C4-C5 -63°; O3-C4-C5-C6 -70°; C4-C5-C6-C7 64°; C7-C8-O9-H35 47°; hydrogen bond O9-H···O3 1.84 Å    0.000
2          C1-C2-O3-C4 -171°; C2-O3-C4-C5 -58°; O3-C4-C5-C6 -53°; C4-C5-C6-C7 -73°; C7-C8-O9-H35 59°                                   0.034
3          C1-C2-O3-C4 82°; C2-O3-C4-C5 81°; O3-C4-C5-C6 57°; C4-C5-C6-C7 -86°; C7-C8-O9-H35 -77°; hydrogen bond N22-H···O3 2.18 Å     0.041
4          C1-C2-O3-C4 174°; C2-O3-C4-C5 71°; O3-C4-C5-C6 59°; C4-C5-C6-C7 -146°; C7-C8-O9-H35 -174°; hydrogen bond N22-H···O3 2.18 Å  0.052
5          C1-C2-O3-C4 67°; C2-O3-C4-C5 146°; O3-C4-C5-C6 -73°; C4-C5-C6-C7 -63°; C7-C8-O9-H35 -178°; hydrogen bond N22-H···O9 2.20 Å  0.105